# Ladder of single atoms of O and P, P6O10, calculated

Start (Å):
O (-0.13, -0.06, -0.01); P (0.00, 3.51, -0.14); O (-0.01, 5.15, 0.06); P (-0.05, 6.93, 0.02); P (0.08, 8.73, 0.08); O (0.16, 10.31, -0.10); O (3.70, 0.07, -0.02); O (3.49, 1.71, -0.06); P (3.53, 3.45, -0.02); P (3.66, 5.11, -0.07); O (3.65, 6.75, -0.02); O (3.77, 8.66, 0.05); O (3.53, 10.42, 0.07); O (1.88, 1.93, 0.05); O (1.78, 5.47, -0.00); P (1.76, 8.69, 0.07)

Relaxed: P3O5, PO2, P2O and O2
Energy released: 3184 kJ/mol, ±2%

Relaxed positions (Å):
O (1.09, 2.44, 1.80); P (0.28, 2.82, 0.63); O (-0.26, 4.11, 0.18); P (-0.58, 7.06, 0.08); P (-0.73, 8.94, -0.12); O (-0.85, 10.39, -0.30); O (1.75, -0.43, -0.57); O (2.90, -0.35, -0.94); P (3.16, 3.64, -1.07); P (3.96, 5.96, 0.57); O (3.05, 7.03, -0.28); O (4.32, 8.95, 0.50); O (4.62, 10.27, 0.64); O (2.03, 2.71, -1.00); O (3.05, 4.64, 0.18); P (3.01, 8.64, -0.36)

# Spiral of single atoms of Li, Li28

Start (Å):
Li -1.97 -0.04 0.05
Li -1.58 -1.96 0.03
Li 0.26 -2.84 0.01
Li 2.13 -2.41 0.03
Li 3.38 -1.15 0.05
Li 3.88 0.76 -0.03
Li 3.27 2.56 -0.05
Li 1.91 3.94 0.03
Li 0.08 4.64 -0.02
Li -1.86 4.59 0.03
Li -3.70 3.79 -0.04
Li -4.87 2.28 -0.11
Li -5.65 0.41 -0.01
Li -5.55 -1.50 -0.07
Li -5.04 -3.37 -0.01
Li -3.79 -4.94 -0.11
Li -2.17 -5.93 0.00
Li -0.30 -6.42 -0.01
Li 1.62 -6.57 -0.04
Li 3.51 -5.85 -0.10
Li 5.15 -4.91 -0.10
Li 6.35 -3.42 -0.02
Li 7.35 -1.58 0.08
Li 7.48 0.20 0.02
Li 7.49 2.22 0.07
Li 6.64 4.18 -0.01
Li 5.73 5.61 -0.05
Li 4.29 7.04 0.12

Relaxed: Li28
Energy released: 3494 kJ/mol, ±2%

Heated to 2200 K, 1.5 ps at each temperature: Li16, 3 Li2 and 6 Li

# Star of single atoms of O and Si, Si10O11

Start (Å):
O 0.01 6.29 0.13
Si -0.49 4.51 0.00
O -1.05 2.90 -0.13
Si -1.57 1.15 -0.03
O -2.29 -0.56 0.01
Si -2.67 -2.25 -0.05
O -3.26 -4.03 0.05
Si -1.63 -3.60 0.03
O -0.11 -2.43 0.04
Si 1.32 -1.47 0.04
O 2.71 -0.42 -0.03
Si 4.24 0.53 -0.05
O 5.65 1.69 -0.08
Si 2.74 2.01 -0.03
O 0.91 1.98 -0.04
Si -2.63 1.91 0.06
O -4.60 1.99 -0.03
Si -4.12 0.67 -0.13
O 1.63 -3.54 0.03
Si 3.03 -4.72 -0.03
O 2.78 -2.27 0.05

Relaxed: Si10O11
Energy released: 65.3 eV, ±2%

# Table of single atoms of C, C22

Start (Å):
C -3.27 -2.11 -0.13
C -1.66 -2.18 0.08
C -0.19 -2.14 -0.09
C 1.46 -2.08 -0.01
C 2.90 -2.27 -0.02
C 3.19 -0.94 0.03
C 3.30 0.68 -0.08
C 3.20 2.15 0.11
C 1.64 2.22 0.00
C 0.19 2.10 0.03
C -1.31 2.13 -0.03
C -2.90 2.13 -0.05
C -3.19 0.99 -0.00
C -3.24 -0.65 0.07
C -3.15 -2.12 -1.65
C -3.34 -2.18 -3.23
C -3.23 2.15 -1.57
C -3.14 2.12 -3.18
C 3.27 -2.17 -1.67
C 3.19 -2.17 -3.17
C 3.17 2.16 -1.57
C 3.23 2.07 -3.21

Relaxed: C22
Energy released: 34.7 eV, ±2%

Relaxed positions (Å):
C -2.34 -1.67 -0.94
C -1.35 -2.54 -0.95
C 0.01 -2.71 -0.95
C 1.23 -2.65 -0.94
C 2.60 -2.30 -0.93
C 2.78 -0.89 -0.89
C 2.69 0.32 -0.85
C 2.35 1.66 -0.81
C 1.37 2.53 -0.79
C -0.00 2.70 -0.80
C -1.22 2.64 -0.82
C -2.59 2.29 -0.84
C -2.77 0.88 -0.88
C -2.68 -0.33 -0.91
C -2.72 -3.10 -0.98
C -3.58 -4.07 -1.01
C -3.60 3.18 -0.83
C -4.57 4.03 -0.82
C 3.62 -3.19 -0.95
C 4.58 -4.04 -0.98
C 2.73 3.08 -0.76
C 3.60 4.06 -0.72

# Table of single atoms of N, N22

Start (Å):
N -2.97 -2.03 0.02
N -1.46 -1.96 0.06
N -0.19 -2.01 -0.02
N 1.27 -1.95 -0.04
N 2.64 -1.95 -0.06
N 2.83 -0.83 -0.06
N 2.93 0.65 0.03
N 3.01 1.96 0.01
N 1.45 2.03 0.09
N 0.13 2.01 0.00
N -1.36 1.95 -0.04
N -2.60 2.08 -0.10
N -3.03 0.91 0.16
N -2.94 -0.55 -0.06
N -2.92 -2.08 -1.44
N -3.00 -2.01 -2.81
N -2.90 1.92 -1.36
N -2.93 2.02 -2.94
N 2.97 -1.95 -1.50
N 2.90 -1.97 -2.97
N 2.97 2.04 -1.51
N 2.93 1.98 -2.96

Relaxed: 2 N6 and 5 N2
Energy released: 1470 kcal/mol, ±2%

Relaxed positions (Å):
N (-3.47, -4.18, 0.39); N (-0.86, -2.57, -0.54); N (-0.27, -1.87, -1.39); N (0.38, -1.23, -2.06); N (2.64, -1.60, 0.18); N (3.68, -1.27, 0.34); N (2.78, 1.69, 1.72); N (3.64, 2.33, 1.94); N (0.39, 3.62, 0.72); N (-0.29, 3.08, -0.01); N (-0.92, 2.39, -0.83); N (-2.16, 3.07, -1.12); N (-3.22, 0.27, 0.26); N (-3.24, -0.70, 0.78); N (-2.75, -3.62, -0.28); N (-2.08, -3.04, -1.15); N (-2.78, 2.38, -1.95); N (-3.46, 1.86, -2.70); N (3.49, -1.90, -3.28); N (3.30, -1.76, -4.36); N (2.26, 1.91, -1.65); N (2.69, 1.38, -2.51)

Heated to 2200 K, 1.5 ps at each temperature: 11 N2

# Wheel of single atoms of H and O, H16O11

Start (Å):
H 2.73 -0.00 0.01
H 2.57 0.86 -0.02
H 2.03 1.72 0.00
O 1.27 2.36 -0.13
H 0.51 2.55 0.09
H -0.59 2.68 -0.03
H -1.36 2.23 0.07
O -2.02 1.72 -0.02
O -2.56 0.92 -0.02
O -2.70 -0.04 -0.07
O -2.51 -0.95 0.05
O -1.89 -1.64 0.03
O -1.40 -2.25 0.04
H -0.45 -2.60 -0.11
O 0.47 -2.63 0.05
O 1.38 -2.44 -0.03
O 1.98 -1.69 -0.09
H 2.48 -1.05 0.05
H -1.75 0.08 0.02
H -0.87 0.03 -0.10
H 0.00 0.07 0.07
H 0.81 0.10 -0.04
H 1.85 0.10 0.02
H -0.07 -1.78 -0.08
H -0.01 -0.86 -0.01
H 0.03 0.93 -0.10
O 0.01 1.84 -0.16

Relaxed: H2O3, 2 H2O (water), 2 HO2, 4 H2 (hydrogen) and O2
Energy released: 15599 kJ/mol, ±2%

Relaxed positions (Å):
H 3.71 4.00 -0.43
H 3.75 3.31 -0.70
H 1.48 3.44 0.18
O 0.74 3.87 0.62
H 0.74 3.51 1.50
H -2.13 4.43 -0.74
H -2.18 2.18 -0.80
O -2.51 1.24 -0.73
O -2.02 0.80 0.42
O -3.34 -1.65 0.37
O -3.07 -2.24 1.53
O -1.40 -3.51 -0.85
O -1.38 -4.03 0.24
H 0.53 -4.22 1.58
O 1.30 -4.81 1.51
O 1.81 -4.43 0.24
O 2.70 -3.34 0.45
H 3.51 -3.80 0.73
H -2.81 -0.82 0.39
H -0.60 -0.57 -2.01
H -0.17 -1.16 -1.88
H 1.31 1.68 -1.60
H 1.57 2.27 -1.96
H 0.74 -1.75 1.22
H 0.03 -1.60 1.39
H -0.79 3.79 -0.31
O -1.58 3.66 -0.86